Conformers, calculated (isolated molecules, atoms numbered as in the SMILES, hydrogens last, ±0.4 kJ/mol):

**COC[C@H]1CC[C@@H](C(=O)OC)C1=O**

conformer,shape,energy above the lowest (kJ/mol)
1,C1-O2-C3-C4 -174°; O2-C3-C4-C5 -59°; C6-C7-C8-O9 -3°; C7-C8-O10-C11 -177°,0.00
2,C1-O2-C3-C4 -173°; O2-C3-C4-C5 -53°; C6-C7-C8-O9 27°; C7-C8-O10-C11 -175°,0.34
3,C1-O2-C3-C4 -179°; O2-C3-C4-C5 65°; C6-C7-C8-O9 63°; C7-C8-O10-C11 180°,2.04
4,C1-O2-C3-C4 -178°; O2-C3-C4-C5 65°; C6-C7-C8-O9 76°; C7-C8-O10-C11 179°,2.15
5,C1-O2-C3-C4 179°; O2-C3-C4-C5 64°; C6-C7-C8-O9 -105°; C7-C8-O10-C11 -179°,3.98

**CS(=O)(=O)[N@]1C[C@H]1c1ccncc1**

conformer,shape,energy above the lowest (kJ/mol)
1,C1-S2-N5-C6 165°; C6-C7-C8-C9 -128°,0.00
2,C1-S2-N5-C6 -100°; C6-C7-C8-C9 52°,1.47

**CS(=O)(=O)[N@]1C[C@@H]1c1ccncc1**

conformer,shape,energy above the lowest (kJ/mol)
1,C1-S2-N5-C6 -101°; C6-C7-C8-C9 -147°,0.00
2,C1-S2-N5-C6 150°; C6-C7-C8-C9 8°,3.54
3,C1-S2-N5-C6 31°; C6-C7-C8-C9 -142°,13.21

**FC(F)(F)[C@H]1OCC[C@@H]1NCc1ccccc1**

conformer,shape,energy above the lowest (kJ/mol)
1,F1-C2-C5-O6 -67°; C8-C9-N10-C11 168°; C9-N10-C11-C12 -65°; N10-C11-C12-C13 -76°,0.00
2,F1-C2-C5-O6 -58°; C8-C9-N10-C11 68°; C9-N10-C11-C12 55°; N10-C11-C12-C13 -110°,0.63
3,F1-C2-C5-O6 -178°; C8-C9-N10-C11 75°; C9-N10-C11-C12 -80°; N10-C11-C12-C13 -50°,1.80
4,F1-C2-C5-O6 -178°; C8-C9-N10-C11 69°; C9-N10-C11-C12 174°; N10-C11-C12-C13 -114°,1.92
5,F1-C2-C5-O6 -65°; C8-C9-N10-C11 81°; C9-N10-C11-C12 176°; N10-C11-C12-C13 62°,2.51

**CC(=O)O[C@H]1C=C1N**

conformer,shape,energy above the lowest (kJ/mol)
1,C1-C2-O4-C5 -177°; C2-O4-C5-C6 -122°; C6-C7-N8-H14 24°; hydrogen bond N8-H···O3 2.27 Å,0.00
2,C1-C2-O4-C5 -178°; C2-O4-C5-C6 89°; C6-C7-N8-H14 26°,12.60
3,C1-C2-O4-C5 0°; C2-O4-C5-C6 85°; C6-C7-N8-H14 25°,33.41

**COC(=O)[C@H](O)CC(=O)COC(C)=O**

conformer,shape,energy above the lowest (kJ/mol)
1,C1-O2-C3-O4 5°; O2-C3-C5-O6 178°; C3-C5-O6-H19 5°; C3-C5-C7-C8 60°; C5-C7-C8-O9 -61°; hydrogen bond O6-H···O4 2.03 Å,0.00
2,C1-O2-C3-O4 -3°; O2-C3-C5-O6 166°; C3-C5-O6-H19 16°; C3-C5-C7-C8 -74°; C5-C7-C8-O9 -47°; hydrogen bond O6-H···O4 2.09 Å,1.28
3,C1-O2-C3-O4 5°; O2-C3-C5-O6 172°; C3-C5-O6-H19 7°; C3-C5-C7-C8 54°; C5-C7-C8-O9 -25°; hydrogen bond O6-H···O4 2.05 Å,3.26
4,C1-O2-C3-O4 0°; O2-C3-C5-O6 -178°; C3-C5-O6-H19 1°; C3-C5-C7-C8 -177°; C5-C7-C8-O9 75°; hydrogen bond O6-H···O4 2.04 Å,3.79
5,C1-O2-C3-O4 0°; O2-C3-C5-O6 -173°; C3-C5-O6-H19 -6°; C3-C5-C7-C8 -165°; C5-C7-C8-O9 111°; hydrogen bond O6-H···O4 2.03 Å,8.36